## Reaction thermochemistry (calculated, gas phase, 298.15 K, from a machine-learned potential, ±0.03 eV)

reaction: reaction enthalpy (eV); Gibbs energy of reaction (eV)
Oc1ccon1 + ClCl = Oc1nocc1Cl + Cl: -1.007; -0.992
Oc1ccon1 + ClCl = Oc1cc(Cl)on1 + Cl: -1.136; -1.117
Oc1ccon1 + O[N+](=O)[O-] = O=[N+]([O-])c1cc(O)no1 + O: -0.898; -0.850
Oc1ccon1 + O[N+](=O)[O-] = O=[N+]([O-])c1conc1O + O: -1.051; -0.981
Sc1cc(S)on1 + O[N+](=O)[O-] = O=[N+]([O-])c1c(S)noc1S + O: -1.163; -1.038
Sc1cc(S)on1 + ClCl = Sc1noc(S)c1Cl + Cl: -1.086; -1.041
Sc1ccon1 + ClCl = Sc1cc(Cl)on1 + Cl: -1.122; -1.103
Sc1ccon1 + ClCl = Sc1nocc1Cl + Cl: -1.047; -1.029
Sc1ccon1 + O[N+](=O)[O-] = O=[N+]([O-])c1cc(S)no1 + O: -0.877; -0.829
Sc1ccon1 + O[N+](=O)[O-] = O=[N+]([O-])c1conc1S + O: -1.028; -0.960
[SiH3]c1ccno1 + O[N+](=O)[O-] = O=[N+]([O-])c1cc([SiH3])on1 + O: -0.920; -0.874
[SiH3]c1ccno1 + ClCl = [SiH3]c1cc(Cl)no1 + Cl: -1.123; -1.105
[SiH3]c1ccno1 + O[N+](=O)[O-] = O=[N+]([O-])c1cnoc1[SiH3] + O: -1.119; -1.040
[SiH3]c1ccno1 + ClCl = [SiH3]c1oncc1Cl + Cl: -1.066; -1.058
c1cc(C2CC2)no1 + O[N+](=O)[O-] = O=[N+]([O-])c1cc(C2CC2)no1 + O: -0.934; -0.882
c1cc(C2CC2)no1 + ClCl = Clc1cc(C2CC2)no1 + Cl: -1.140; -1.121
c1cc(C2CC2)no1 + ClCl = ClC1CC1c1ccon1 + Cl: -1.139; -1.116
c1cc(C2CC2)no1 + [H][H] = CCCc1ccon1: -1.563; -1.231
c1cc(C2CC2)no1 + [H][H] = CC(C)c1ccon1: -1.614; -1.276
c1cc(C2CC2)no1 + ClCl = Clc1conc1C1CC1 + Cl: -1.077; -1.059
c1cc(C2CC2)no1 + O[N+](=O)[O-] = O=[N+]([O-])c1conc1C1CC1 + O: -1.058; -1.000
c1cc(C2CC2)no1 + ClCl = ClC1(c2ccon2)CC1 + Cl: -1.195; -1.163
c1cc(C2CCC2)on1 + O[N+](=O)[O-] = O=[N+]([O-])c1cnoc1C1CCC1 + O: -1.114; -1.050
c1cc(C2CCC2)on1 + [H][H] = CCCCc1ccno1: -1.465; -1.169
c1cc(C2CCC2)on1 + ClCl = Clc1cnoc1C1CCC1 + Cl: -1.062; -1.037
c1cc(C2CCC2)on1 + ClCl = Clc1cc(C2CCC2)on1 + Cl: -1.155; -1.131
c1cc(C2CCC2)on1 + ClCl = ClC1CC(c2ccno2)C1 + Cl: -1.359; -1.336
c1cc(C2CCC2)on1 + ClCl = ClC1(c2ccno2)CCC1 + Cl: -1.235; -1.195
c1cc(C2CCC2)on1 + O[N+](=O)[O-] = O=[N+]([O-])c1cc(C2CCC2)on1 + O: -0.972; -0.916
c1cc(C2CCC2)on1 + [H][H] = CCC(C)c1ccno1: -1.531; -1.217
c1cc(C2CO2)on1 + ClCl = Clc1cc(C2CO2)on1 + Cl: -1.133; -1.114
c1cc(C2CO2)on1 + O = OCC(O)c1ccno1: -1.008; -0.538
c1cc(C2CO2)on1 + O[N+](=O)[O-] = O=[N+]([O-])c1cc(C2CO2)on1 + O: -0.921; -0.869
c1cc(C2CO2)on1 + ClCl = ClC1OC1c1ccno1 + Cl: -1.287; -1.266
c1cc(C2CO2)on1 + O[N+](=O)[O-] = O=[N+]([O-])c1cnoc1C1CO1 + O: -1.029; -0.965
c1cc(C2CO2)on1 + ClCl = ClC1(c2ccno2)CO1 + Cl: -1.237; -1.198
c1cc(C2CO2)on1 + ClCl = Clc1cnoc1C1CO1 + Cl: -1.045; -1.022
c1cnoc1 + O[N+](=O)[O-] = O=[N+]([O-])c1cnoc1 + O: -1.022; -0.972
c1cnoc1 + O[N+](=O)[O-] = O=[N+]([O-])c1ccon1 + O: -0.918; -0.873
c1cnoc1 + ClCl = Clc1ccon1 + Cl: -1.124; -1.105
c1cnoc1 + ClCl = Clc1cnoc1 + Cl: -1.036; -1.021